## Proton affinities (computed, gas phase, 298.15 K, machine-learned potential, ±2 kJ/mol)

### CC=C=O

ion formed	atom	proton affinity (kJ/mol)
CC=C=[OH+]	O	685

### CC(=O)c1ccc(Cc2ccccc2)cc1

ion formed	atom	proton affinity (kJ/mol)
CC(=[OH+])c1ccc(Cc2ccccc2)cc1	O	879

### COC1SCC(Oc2nccs2)S1

ion formed	atom	proton affinity (kJ/mol)
COC1SCC(Oc2[nH+]ccs2)S1	N	941
COC1SC(Oc2nccs2)C[SH+]1	S	829
COC1SCC(Oc2nccs2)[SH+]1	S	808